# Dissociation curves, calculated (isolated molecules, molecules kept rigid in the shapes that they have in contact, zero with the same shapes far apart, from a machine-learned potential, ±0.1 kcal/mol)

## [OH3+] and Cc1ccccc1, H···C

distance (Å)	energy (kcal/mol)
1.58	-20.0
1.78	-28.6
1.98	-30.6
2.18	-29.4
2.38	-26.7
2.68	-22.0
2.98	-17.7
3.48	-12.2
3.98	-8.7
4.98	-4.6
5.98	-2.6
7.98	-1.1

## C[O-] and CSC, O···H

distance (Å)	energy (kcal/mol)
1.55	-13.5
1.75	-17.4
1.95	-18.3
2.15	-17.7
2.35	-16.5
2.65	-14.2
2.95	-11.9
3.45	-8.6
3.95	-6.3
4.95	-3.6
5.95	-2.3
7.95	-1.1

## O=CC(=O)O and O=c1cc[nH]c(=O)[nH]1, H···O

distance (Å)	energy (kcal/mol)
1.24	-2.6
1.44	-14.8
1.64	-17.3
1.84	-16.0
2.04	-13.6
2.34	-9.9
2.64	-7.0
3.14	-4.0
3.64	-2.3
4.64	-0.9
5.64	-0.4
7.64	-0.2

## CS(C)=O and C1=CCC=C1, S···C

distance (Å)	energy (kcal/mol)
3.76	-2.5
3.96	-4.8
4.16	-5.3
4.36	-5.0
4.56	-4.4
4.86	-3.4
5.16	-2.5
5.66	-1.5
6.16	-1.0
7.16	-0.4
8.16	-0.2
10.16	-0.1

## O=C(S)C(=O)S and N#Cc1ccccc1, S···C

distance (Å)	energy (kcal/mol)
3.16	-3.4
3.36	-5.5
3.56	-6.0
3.76	-5.7
3.96	-5.0
4.26	-4.0
4.56	-3.0
5.06	-1.9
5.56	-1.2
6.56	-0.5
7.56	-0.3
9.56	-0.1

## OCC/C=C/P and CS, H···S

distance (Å)	energy (kcal/mol)
2.05	-3.2
2.25	-5.6
2.45	-6.1
2.65	-5.8
2.85	-5.2
3.15	-4.2
3.45	-3.2
3.95	-2.1
4.45	-1.4
5.45	-0.6
6.45	-0.3
8.45	-0.1